Calculated proton affinities (gas phase, 298.15 K, ±0.6 kcal/mol):

CC(C)(C)C(O)C=CC(=O)CC(=O)O:

| ion formed | atom | proton affinity (kcal/mol) |
| --- | --- | --- |
| CC(C)(C)C(O)C=CC(=[OH+])CC(=O)O | O | 215.2 |
| CC(C)(C)C([OH2+])C=CC(=O)CC(=O)O | O | 210.2 |

CC(C)(C)C(O)C=CC(=O)S(C)(=O)=O:

| ion formed | atom | proton affinity (kcal/mol) |
| --- | --- | --- |
| CC(C)(C)C([OH2+])C=CC(=O)S(C)(=O)=O | O | 203.0 |
| CC(C)(C)C(O)C=CC(=O)S(C)(=O)=[OH+] | O | 200.9 |
| CC(C)(C)C(O)C=CC(=[OH+])S(C)(=O)=O | O | 200.2 |

CC(C)(C)C(O)C=CC(=O)[N+](=O)[O-]:

| ion formed | atom | proton affinity (kcal/mol) |
| --- | --- | --- |
| CC(C)(C)C([OH2+])C=CC(=O)[N+](=O)[O-] | O | 192.6 |
| CC(C)(C)C(O)C=CC(=[OH+])[N+](=O)[O-] | O | 188.5 |